**Computed conformers of CC(=O)COc1ccc(Br)c2c1CCCC2 (gas phase, atoms numbered as in the SMILES, hydrogens last, from a machine-learned potential, ±0.004 eV)**

| conformer | shape | energy above the lowest (eV) |
| --- | --- | --- |
| 1 | C1-C2-C4-O5 -26°; C2-C4-O5-C6 -73°; C4-O5-C6-C7 1° | 0.000 |
| 2 | C1-C2-C4-O5 -1°; C2-C4-O5-C6 180°; C4-O5-C6-C7 0° | 0.019 |
| 3 | C1-C2-C4-O5 -177°; C2-C4-O5-C6 73°; C4-O5-C6-C7 4° | 0.088 |
| 4 | C1-C2-C4-O5 180°; C2-C4-O5-C6 180°; C4-O5-C6-C7 0° | 0.107 |